**Enthalpies of homolysis (calculated, isolated molecules, 298.15 K, machine-learned potential, ±0.5 kcal/mol)**

**CNC1CNC1S**

bond	radicals formed	enthalpy of homolysis (kcal/mol)
N-H	CNC1C[N]C1S + hydrogen atom ([H])	95.2
C-H	CNC1[CH]NC1S + hydrogen atom ([H])	94.7
N-H	C[N]C1CNC1S + hydrogen atom ([H])	93.7
C-H	[CH2]NC1CNC1S + hydrogen atom ([H])	93.4
C-H	CN[C]1CNC1S + hydrogen atom ([H])	92.7
C-H	CNC1CN[C]1S + hydrogen atom ([H])	91.1
S-H	CNC1CNC1[S] + hydrogen atom ([H])	86.9
C-N	C[NH] + SC1[CH]CN1	85.8
C-N	methyl radical ([CH3]) + [NH]C1CNC1S	81.1
C-S	CNC1[CH]NC1 + sulfanyl radical ([SH])	72.7

**CNC1CNCCCN1**

bond	radicals formed	enthalpy of homolysis (kcal/mol)
C-H	CNC1CNC[CH]CN1 + hydrogen atom ([H])	96.1
N-H	CNC1C[N]CCCN1 + hydrogen atom ([H])	93.8
N-H	C[N]C1CNCCCN1 + hydrogen atom ([H])	93.5
N-H	CNC1CNCCC[N]1 + hydrogen atom ([H])	92.5
C-H	CNC1[CH]NCCCN1 + hydrogen atom ([H])	91.8
C-H	CNC1CNCC[CH]N1 + hydrogen atom ([H])	91.5
C-H	[CH2]NC1CNCCCN1 + hydrogen atom ([H])	91.1
C-H	CNC1CN[CH]CCN1 + hydrogen atom ([H])	89.7
C-H	CN[C]1CNCCCN1 + hydrogen atom ([H])	88.8
C-N	methyl radical ([CH3]) + [NH]C1CNCCCN1	81.7
C-N	C[NH] + [CH]1CNCCCN1	75.7